## Bond dissociation enthalpies (calculated, gas phase, 298.15 K, some bonds left out, ±2 kJ/mol)

### CS(=O)(=O)C1CCN(C=O)CC1

bond: radicals formed, bond dissociation enthalpy (kJ/mol)
- C-H: [CH2]S(=O)(=O)C1CCN(C=O)CC1 + [H], 436.8
- C-H: CS(=O)(=O)C1[CH]CN(C=O)CC1 + [H], 418.6
- C-H: CS(=O)(=O)[C]1CCN(C=O)CC1 + [H], 405.3
- C-N: CS(=O)(=O)C1CC[N]CC1 + [CH]=O, 396.6
- C-H: CS(=O)(=O)C1CCN([C]=O)CC1 + [H], 395.0
- C-H: CS(=O)(=O)C1C[CH]N(C=O)CC1 + [H], 391.3
- C-S: [CH3] + O=CN1CCC([S](=O)=O)CC1, 299.0
- C-S: C[S](=O)=O + O=CN1CC[CH]CC1, 297.3

### NC(=O)c1cc(Br)ccn1

- C-H: NC(=O)c1[c]c(Br)ccn1 + [H], 489.4
- C-H: NC(=O)c1cc(Br)[c]cn1 + [H], 482.0
- C-H: NC(=O)c1cc(Br)c[c]n1 + [H], 453.6
- C-N: [NH2] + O=[C]c1cc(Br)ccn1, 440.9
- C-C: N[C]=O + Brc1c[c]ncc1, 417.3
- C-Br: NC(=O)c1c[c]ccn1 + [Br], 338.7